## Isomers, calculated (isolated molecules, 298.15 K)

### C3H7BO2 (±0.3 kcal/mol)

isomer     ΔH relative to the lowest isomer listed (kcal/mol)
CBCC(=O)O  0.0
CBC(=O)OC  18.2
BCC(=O)OC  23.2
BCOC(C)=O  23.8
O=CCBCO    32.0

### C12H11NO2 (±0.2 kcal/mol)

isomer                      ΔH relative to the lowest isomer listed (kcal/mol)
COC(=O)/C=C/Cc1ccc(C#N)cc1  0.0
COC(=O)/C=C\Cc1ccc(C#N)cc1  1.0

### C12H14N6O5S (±0.3 kcal/mol)

isomer                                          ΔH relative to the lowest isomer listed (kcal/mol)
C[C@@](/C=C/c1nnoc1C#Cc1nnno1)(CCCO)S(N)(=O)=O  0.0
C[C@@](/C=C\c1nnoc1C#Cc1nnno1)(CCCO)S(N)(=O)=O  5.1

### C6H11NO (±0.4 kcal/mol)

isomer            ΔH relative to the lowest isomer listed (kcal/mol)
C[C@@H](CC#N)CCO  0.0
C#CC[C@@H](O)CCN  35.9

### C7H12 (±0.17 kcal/mol)

isomer                     ΔH relative to the lowest isomer listed (kcal/mol)
C[C@@H]1[C@H]2CCC[C@@H]12  0.0
C[C@H]1[C@H]2CCC[C@@H]12   3.8

### C8H10BrClN2O2 (±0.2 kcal/mol)

isomer                                                ΔH relative to the lowest isomer listed (kcal/mol)
NC(=O)[C@@H]1C[C@H]2[C@H](Cl)[C@@]2(Br)[C@H]1C(N)=O   0.0
NC(=O)[C@@H]1C[C@@H]2[C@@H](Cl)[C@]2(Br)[C@H]1C(N)=O  5.6

### C7H10O3S (±0.2 kcal/mol)

isomer                         ΔH relative to the lowest isomer listed (kcal/mol)
CS[C@@H]1C[C@@H](C(C)=O)OC1=O  0.0
CS[C@@H]1C[C@H](C(C)=O)OC1=O   1.1

### C14H13NO2S (±0.3 kcal/mol)

isomer                             ΔH relative to the lowest isomer listed (kcal/mol)
NS(=O)(=O)c1ccc(/C=C/c2ccccc2)cc1  0.0
NS(=O)(=O)c1ccc(/C=C\c2ccccc2)cc1  2.9